## Computed acidities of C=COCC(=C)CN (isolated molecules, 298.15 K, ±0.02 eV)

ion formed: atom | deprotonation enthalpy (eV)
- C=COCC(=C)C[NH-]: N | 16.871